# Calculated effects of one substituent (gas phase, 298.15 K, ±0.02 eV)

## Bond dissociation enthalpy

substituent: molecule | product | bond dissociation enthalpy (eV)
tert-butyl: CC(C)(C)c1ccc2nc(C(=O)O)[nH]c2c1 | CC(C)(C)c1[c]cc2nc(C(=O)O)[nH]c2c1 + [H] | 4.850
vinyl: C=Cc1ccc2nc(C(=O)O)[nH]c2c1 | C=Cc1[c]cc2nc(C(=O)O)[nH]c2c1 + [H] | 4.885
formyl: O=Cc1ccc2nc(C(=O)O)[nH]c2c1 | O=Cc1[c]cc2nc(C(=O)O)[nH]c2c1 + [H] | 4.944
methoxycarbonyl: COC(=O)c1ccc2nc(C(=O)O)[nH]c2c1 | COC(=O)c1[c]cc2nc(C(=O)O)[nH]c2c1 + [H] | 4.955
fluoro: O=C(O)c1nc2ccc(F)cc2[nH]1 | O=C(O)c1nc2c[c]c(F)cc2[nH]1 + [H] | 5.021

isopropenyl: C=C(C)COC(=N)CC#CC | C=C(C)[CH]OC(=N)CC#CC + [H] | 3.688
phenyl: CC#CCC(=N)OCc1ccccc1 | CC#CCC(=N)O[CH]c1ccccc1 + [H] | 3.830
methyl: CC#CCC(=N)OCC | CC#CCC(=N)O[CH]C + [H] | 4.242
trifluoromethyl: CC#CCC(=N)OCC(F)(F)F | CC#CCC(=N)O[CH]C(F)(F)F + [H] | 4.317
hydroxymethyl: CC#CCC(=N)OCCO | CC#CCC(=N)O[CH]CO + [H] | 4.325

## Deprotonation enthalpy

substituent: molecule | product | deprotonation enthalpy (eV)
fluoro: CC(CF)C(=O)O | C[C-](CF)C(=O)O | 15.561
dimethylphosphino: CC(CP(C)C)C(=O)O | C[C-](CP(C)C)C(=O)O | 15.712
methoxycarbonyl: COC(=O)CC(C)C(=O)O | COC(=O)C[C-](C)C(=O)O | 15.820
ethyl: CCCC(C)C(=O)O | CCC[C-](C)C(=O)O | 16.028
H: CC(C)C(=O)O | C[C-](C)C(=O)O | 16.081